Conformers (computed, gas phase, atoms numbered as in the SMILES, hydrogens last, ±0.1 kcal/mol)

C#CCC(=O)c1cnc2cc(C(F)F)c(O)c(SC)c2c1:

conformer: shape, ΔE (kcal/mol)
1: C2-C3-C4-O5 118°; C3-C4-C6-C7 175°; C10-C11-C12-F13 15°; C11-C15-O16-H28 179°; C15-C17-S18-C19 -101°, 0.00
2: C2-C3-C4-O5 117°; C3-C4-C6-C7 178°; C10-C11-C12-F13 -14°; C11-C15-O16-H28 -177°; C15-C17-S18-C19 96°, 0.79
3: C2-C3-C4-O5 -119°; C3-C4-C6-C7 8°; C10-C11-C12-F13 103°; C11-C15-O16-H28 -178°; C15-C17-S18-C19 100°, 0.80
4: C2-C3-C4-O5 115°; C3-C4-C6-C7 -3°; C10-C11-C12-F13 103°; C11-C15-O16-H28 -178°; C15-C17-S18-C19 100°, 0.82

C[Si](C)(C)C[C@@H](C#N)CN:

1: C1-Si2-C5-C6 -83°; Si2-C5-C6-C7 58°; C5-C6-C9-N10 180°; C6-C9-N10-H25 61°, 0.00
2: C1-Si2-C5-C6 -85°; Si2-C5-C6-C7 57°; C5-C6-C9-N10 62°; C6-C9-N10-H25 162°, 0.77
3: C1-Si2-C5-C6 -40°; Si2-C5-C6-C7 179°; C5-C6-C9-N10 -58°; C6-C9-N10-H25 -60°, 0.97
4: C1-Si2-C5-C6 38°; Si2-C5-C6-C7 56°; C5-C6-C9-N10 62°; C6-C9-N10-H25 -61°, 1.10
5: C1-Si2-C5-C6 57°; Si2-C5-C6-C7 153°; C5-C6-C9-N10 175°; C6-C9-N10-H25 -173°, 1.50

COC(=O)[C@@H]1CNC[C@@H]2CCCC[C@@H]21:

1: C1-O2-C3-O4 0°; O2-C3-C5-C6 -172°; C3 on C5 equatorial; C10 on C9 equatorial; C13 on C14 axial; C8 on C9 axial; C5 on C14 equatorial, 0.00
2: C1-O2-C3-O4 0°; O2-C3-C5-C6 4°; C3 on C5 equatorial; C10 on C9 equatorial; C13 on C14 axial; C8 on C9 axial; C5 on C14 equatorial, 0.91
3: C1-O2-C3-O4 0°; O2-C3-C5-C6 -6°; C3 on C5 equatorial; C10 on C9 equatorial; C13 on C14 axial; C8 on C9 axial; C5 on C14 equatorial, 0.94
4: C1-O2-C3-O4 2°; O2-C3-C5-C6 -142°; C3 on C5 axial; C10 on C9 axial; C13 on C14 equatorial; C8 on C9 equatorial; C5 on C14 axial, 1.81
5: C1-O2-C3-O4 -1°; O2-C3-C5-C6 38°; C3 on C5 axial; C10 on C9 axial; C13 on C14 equatorial; C8 on C9 equatorial; C5 on C14 axial, 3.64

COC(=O)[C@@H]1CNC[C@H]2CCCC[C@@H]21:

1: C1-O2-C3-O4 2°; O2-C3-C5-C6 -135°; C3 on C5 axial; C10 on C9 equatorial; C13 on C14 equatorial; C8 on C9 equatorial; C5 on C14 equatorial, 0.00
2: C1-O2-C3-O4 -2°; O2-C3-C5-C6 -62°; C3 on C5 axial; C10 on C9 equatorial; C13 on C14 equatorial; C8 on C9 equatorial; C5 on C14 equatorial, 1.06
3: C1-O2-C3-O4 0°; O2-C3-C5-C6 49°; C3 on C5 axial; C10 on C9 equatorial; C13 on C14 equatorial; C8 on C9 equatorial; C5 on C14 equatorial, 1.67
4: C1-O2-C3-O4 2°; O2-C3-C5-C6 115°; C3 on C5 axial; C10 on C9 equatorial; C13 on C14 equatorial; C8 on C9 equatorial; C5 on C14 equatorial, 2.44